Calculated positions (Å), relaxed positions (Å), forces (eV/Å, ±0.009) and work on the way back, half of force times distance (eV), a distorted molecule. Atoms in the order of the SMILES, hydrogens last

S/C=C/C=C/[C@H]1CO1

atom x y z x0 y0 z0 Fx Fy Fz work
S1 1.38 -2.96 3.01 1.37 -2.96 2.99 -0.79 0.64 -0.53 0.01
C2 1.37 -1.50 1.96 1.38 -1.54 1.97 1.44 -1.02 1.54 0.04
C3 0.33 -1.18 1.20 0.35 -1.21 1.18 -0.77 -0.61 -0.89 0.01
C4 0.33 -0.01 0.37 0.32 0.01 0.40 0.79 1.45 0.58 0.02
C5 -0.68 0.36 -0.40 -0.69 0.35 -0.42 0.23 0.91 -0.82 0.00
C6 -0.67 1.62 -1.23 -0.67 1.57 -1.24 0.09 -1.89 0.25 0.05
C7 -1.39 1.64 -2.52 -1.39 1.64 -2.51 0.57 0.90 -0.22 0.00
O8 -1.91 2.27 -1.34 -1.93 2.27 -1.35 -0.44 0.53 -0.33 0.01
H9 2.69 -3.05 3.15 2.70 -3.06 3.12 0.60 0.06 0.00 0.00
H10 2.26 -0.88 2.05 2.24 -0.89 2.04 -0.36 -0.03 -0.13 0.00
H11 -0.49 -1.88 1.10 -0.51 -1.87 1.10 0.08 0.24 0.17 0.00
H12 1.17 0.70 0.50 1.18 0.67 0.48 -0.43 -0.63 -0.21 0.01
H13 -1.54 -0.27 -0.48 -1.56 -0.28 -0.52 -0.69 -0.29 -0.16 0.01
H14 0.21 2.22 -1.09 0.18 2.23 -1.10 0.15 0.49 -0.01 0.00
H15 -1.91 0.78 -2.87 -1.93 0.77 -2.85 -0.37 -0.67 0.08 0.01
H16 -1.06 2.30 -3.34 -1.04 2.32 -3.28 -0.10 -0.08 0.67 0.02

Sum of the work: 0.18 eV. Energy above the relaxed shape: 0.19 eV